# Conformers of CC(C)c1nc(F)cc(CNC=O)n1 (computed, isolated molecules, atoms numbered as in the SMILES, hydrogens last, ±0.4 kJ/mol)

conformer,shape,relative energy (kJ/mol)
1,C1-C2-C4-N5 -62°; C8-C9-C10-N11 -179°; C9-C10-N11-C12 180°; C10-N11-C12-O13 0°,0.00
2,C1-C2-C4-N5 -56°; C8-C9-C10-N11 -178°; C9-C10-N11-C12 179°; C10-N11-C12-O13 0°,0.05
3,C1-C2-C4-N5 -118°; C8-C9-C10-N11 179°; C9-C10-N11-C12 -179°; C10-N11-C12-O13 0°,0.99
4,C1-C2-C4-N5 -117°; C8-C9-C10-N11 89°; C9-C10-N11-C12 -84°; C10-N11-C12-O13 -5°,3.59
5,C1-C2-C4-N5 103°; C8-C9-C10-N11 -103°; C9-C10-N11-C12 83°; C10-N11-C12-O13 6°,3.75